Conformers (computed, gas phase, atoms numbered as in the SMILES, hydrogens last, machine-learned potential, ±0.1 kcal/mol)

C=C[C@@H]1CCN(C=C)C[C@@H]1CNN:

| conformer | shape | ΔE (kcal/mol) |
| --- | --- | --- |
| 1 | C1-C2-C3-C4 -114°; C5-N6-C7-C8 8°; C9-C10-C11-N12 -176°; C10-C11-N12-N13 -56°; C11-N12-N13-H31 31° | 0.00 |
| 2 | C1-C2-C3-C4 -1°; C5-N6-C7-C8 -7°; C9-C10-C11-N12 71°; C10-C11-N12-N13 -176°; C11-N12-N13-H31 159° | 0.11 |
| 3 | C1-C2-C3-C4 -118°; C5-N6-C7-C8 8°; C9-C10-C11-N12 65°; C10-C11-N12-N13 -180°; C11-N12-N13-H31 -84° | 0.23 |
| 4 | C1-C2-C3-C4 -1°; C5-N6-C7-C8 -7°; C9-C10-C11-N12 75°; C10-C11-N12-N13 -85°; C11-N12-N13-H31 162° | 0.57 |
| 5 | C1-C2-C3-C4 -1°; C5-N6-C7-C8 149°; C9-C10-C11-N12 -176°; C10-C11-N12-N13 -173°; C11-N12-N13-H31 31° | 1.12 |

C=C[C@@H]1CCN(C=C)C[C@H]1CNN:

| conformer | shape | ΔE (kcal/mol) |
| --- | --- | --- |
| 1 | C1-C2-C3-C4 -115°; C5-N6-C7-C8 -8°; C9-C10-C11-N12 -59°; C10-C11-N12-N13 -75°; C11-N12-N13-H31 -30° | 0.00 |
| 2 | C1-C2-C3-C4 -115°; C5-N6-C7-C8 -8°; C9-C10-C11-N12 -61°; C10-C11-N12-N13 -174°; C11-N12-N13-H31 -86° | 0.22 |
| 3 | C1-C2-C3-C4 -113°; C5-N6-C7-C8 144°; C9-C10-C11-N12 -60°; C10-C11-N12-N13 -73°; C11-N12-N13-H31 -86° | 0.70 |
| 4 | C1-C2-C3-C4 -113°; C5-N6-C7-C8 -8°; C9-C10-C11-N12 -163°; C10-C11-N12-N13 59°; C11-N12-N13-H31 -92° | 1.38 |
| 5 | C1-C2-C3-C4 12°; C5-N6-C7-C8 -8°; C9-C10-C11-N12 -55°; C10-C11-N12-N13 -74°; C11-N12-N13-H31 -29° | 1.39 |

C=C[C@@H]1CCN[C@@H](Cc2c[nH]cn2)C1:

| conformer | shape | ΔE (kcal/mol) |
| --- | --- | --- |
| 1 | C1-C2-C3-C4 -119°; N6-C7-C8-C9 -63°; C7-C8-C9-C10 -111°; C2 on C3 equatorial; C8 on C7 axial | 0.00 |
| 2 | C1-C2-C3-C4 2°; N6-C7-C8-C9 -62°; C7-C8-C9-C10 -111°; C2 on C3 equatorial; C8 on C7 axial | 0.47 |
| 3 | C1-C2-C3-C4 124°; N6-C7-C8-C9 -55°; C7-C8-C9-C10 115°; C2 on C3 equatorial; C8 on C7 axial | 0.80 |
| 4 | C1-C2-C3-C4 129°; N6-C7-C8-C9 -175°; C7-C8-C9-C10 -131°; C2 on C3 axial; C8 on C7 equatorial | 0.92 |
| 5 | C1-C2-C3-C4 -9°; N6-C7-C8-C9 74°; C7-C8-C9-C10 125°; C2 on C3 axial; C8 on C7 equatorial; hydrogen bond N6-H···N13 2.26 Å | 1.10 |

C=C[C@@H]1CCN[C@@H](O)S1:

| conformer | shape | ΔE (kcal/mol) |
| --- | --- | --- |
| 1 | C1-C2-C3-C4 -123°; N6-C7-O8-H20 163°; C2 on C3 equatorial; O8 on C7 axial | 0.00 |
| 2 | C1-C2-C3-C4 -124°; N6-C7-O8-H20 -44°; C2 on C3 equatorial; O8 on C7 axial | 0.17 |
| 3 | C1-C2-C3-C4 3°; N6-C7-O8-H20 -44°; C2 on C3 equatorial; O8 on C7 axial | 0.47 |
| 4 | C1-C2-C3-C4 -128°; N6-C7-O8-H20 67° | 4.11 |
| 5 | C1-C2-C3-C4 -120°; N6-C7-O8-H20 157° | 4.23 |

C=C[C@@H]1CCN[C@@H]2CCCCC[C@@H]2C1:

| conformer | shape | ΔE (kcal/mol) |
| --- | --- | --- |
| 1 | C1-C2-C3-C4 -117° | 0.00 |
| 2 | C1-C2-C3-C4 7° | 0.43 |
| 3 | C1-C2-C3-C4 111° | 0.67 |
| 4 | C1-C2-C3-C4 -116° | 1.63 |
| 5 | C1-C2-C3-C4 120° | 2.11 |

C=C[C@@H]1CCN[C@@H]2CCCCC[C@H]2C1:

| conformer | shape | ΔE (kcal/mol) |
| --- | --- | --- |
| 1 | C1-C2-C3-C4 -121° | 0.00 |
| 2 | C1-C2-C3-C4 -118° | 0.35 |
| 3 | C1-C2-C3-C4 130° | 0.73 |
| 4 | C1-C2-C3-C4 9° | 1.48 |
| 5 | C1-C2-C3-C4 -116° | 1.97 |